Geometry (computed, gas phase, Å, at the energy minimum)

24
C8H13BrO2
O 1.336 2.072 -0.804
H -1.807 -2.315 2.164
C -2.074 -1.177 0.334
H 1.255 -1.121 0.339
C -0.173 -0.943 1.921
H -0.659 -0.162 2.506
H 1.411 0.365 1.276
H -2.796 -1.874 -0.091
C 2.228 2.669 -1.752
C 0.680 0.992 -1.260
H 2.685 3.506 -1.237
Br 0.966 -1.867 3.215
C -0.194 0.394 -0.186
H 2.982 1.951 -2.065
H -1.857 -0.028 -1.489
C -1.202 -1.902 1.357
H -0.681 -2.734 0.878
H -2.650 -0.395 0.838
H -0.710 -1.339 -1.329
H -0.694 1.223 0.322
H 1.677 3.009 -2.625
C -1.229 -0.557 -0.772
C 0.695 -0.328 0.840
O 0.809 0.562 -2.378
SMILES: COC(=O)[C@H]1CCC[C@@H](Br)C1

28
C9H14O5
H -0.344 -3.359 3.704
C -0.193 -1.599 0.576
H -1.214 4.565 -2.248
C -0.432 2.144 -0.285
O -1.215 -3.678 3.386
H -1.594 4.488 -0.504
H 0.898 0.873 -2.275
C -0.332 0.656 -0.512
C 1.075 -1.155 -1.543
C 1.073 -1.916 -0.223
H 1.143 -2.990 -0.401
C -0.150 -2.301 1.901
H 0.249 -1.508 -2.167
H 0.092 4.604 -1.030
O -1.261 -3.036 2.100
O -0.167 2.713 0.743
H -1.199 0.357 -1.107
O -0.827 2.779 -1.401
H -1.235 0.126 1.376
C -0.887 4.205 -1.280
H 0.514 0.252 1.421
H 1.801 0.718 -0.770
H -1.070 -1.959 0.033
O 0.734 -2.240 2.722
C 0.933 0.345 -1.322
C -0.325 -0.092 0.815
H 1.995 -1.365 -2.089
H 1.939 -1.629 0.378
SMILES: COC(=O)[C@H]1CCC[C@@H](C(=O)OO)C1

36
C12H22O2
C 0.515 0.687 -1.668
H 2.520 -1.891 0.896
H 3.269 0.621 -1.844
C 2.671 -0.854 1.206
H -1.117 0.937 -3.058
C -1.929 0.389 -1.140
H 3.499 1.702 0.950
C -4.769 -0.944 1.756
H -5.581 -1.535 1.349
C -2.599 -0.351 1.133
H 3.716 -0.740 1.497
C -0.855 0.298 -2.214
H 2.063 -0.670 2.091
C -1.541 -0.472 0.067
H 0.064 -0.695 1.467
H -0.814 -0.728 -2.594
H -5.068 0.094 1.871
C -0.173 -0.070 0.607
O -2.511 0.306 2.140
H -4.459 -1.332 2.723
C 2.338 0.113 0.068
H -2.897 0.071 -1.529
H 1.255 0.602 -2.463
O -3.700 -1.054 0.811
H 3.248 -1.109 -1.484
H 1.801 1.747 1.409
H 0.487 1.738 -1.364
H 2.300 2.277 -0.201
H 0.930 -1.220 -0.813
H 4.373 -0.038 -0.645
C 3.362 -0.115 -1.046
C 0.912 -0.177 -0.467
H -0.240 0.956 0.975
H -1.522 -1.517 -0.256
C 2.483 1.545 0.584
H -2.031 1.427 -0.810
SMILES: COC(=O)[C@H]1CCC[C@@H](C(C)(C)C)C1

27
C9H16O2
C -0.617 1.659 -0.317
H -2.927 -0.620 -1.550
H -0.132 1.870 -1.277
H 3.247 -3.259 0.696
C 0.315 -0.693 -0.363
C 0.233 0.626 0.417
H -1.005 -2.175 -1.204
H 1.237 1.018 0.589
H -2.595 1.824 -1.158
H 4.327 -1.855 0.923
C -0.702 2.953 0.478
O 2.465 -1.372 0.323
H -1.490 -0.033 -2.366
O 0.742 -2.618 1.036
C -2.003 1.090 -0.607
C 3.325 -2.240 1.068
H -0.214 0.428 1.397
H 0.288 3.369 0.664
H -1.547 -1.497 0.316
C -1.926 -0.221 -1.381
C 1.157 -1.681 0.403
H 0.829 -0.493 -1.308
H -2.517 0.919 0.345
H -1.178 2.775 1.444
H 3.056 -2.228 2.121
H -1.291 3.702 -0.052
C -1.077 -1.246 -0.638
SMILES: COC(=O)[C@H]1CCC[C@@H](C)C1

37
C15H20O2
C 0.934 -1.612 -2.716
C -1.568 -2.918 1.222
O -0.394 -2.324 0.661
C 0.299 2.032 -0.351
C -1.414 1.687 3.021
H 2.156 2.172 1.646
H 1.149 -0.421 0.531
H -1.066 -0.901 -3.025
H 1.788 1.976 4.078
H 1.305 2.405 -0.564
C 0.117 0.672 -1.030
H -1.479 -2.782 2.294
H 0.048 -0.461 -4.305
H -0.574 1.510 -2.894
C -0.049 -0.560 -3.223
C -0.338 1.747 3.901
H -2.045 1.754 0.973
H -2.459 -2.422 0.845
H -0.501 1.662 4.966
H -2.418 1.557 3.401
C 1.153 2.035 2.029
O -1.197 -2.859 -1.361
H 2.150 0.021 -0.849
H -1.617 -3.974 0.970
H 0.701 -2.583 -3.152
C 0.935 -1.712 -1.193
C 1.158 -0.337 -0.554
C 0.084 1.971 1.137
H 1.946 -1.343 -3.031
C -0.337 -2.356 -0.681
C -1.202 1.799 1.652
H -0.404 2.741 -0.794
C 0.946 1.924 3.402
H 1.153 1.191 -2.833
H -0.877 0.295 -0.754
H 1.742 -2.376 -0.870
C 0.173 0.791 -2.550
SMILES: COC(=O)[C@H]1CCC[C@H](Cc2ccccc2)C1

24
C8H13ClO2
H -0.381 -0.178 2.287
C -0.308 -0.264 0.126
H 2.666 0.054 -1.623
C 1.680 -0.297 1.677
H 3.584 -0.295 0.680
C -1.697 0.285 -0.072
H 2.022 -1.404 -0.887
H 2.066 0.078 2.621
C 2.585 0.111 0.526
H -4.060 -0.516 -2.098
C 2.022 -0.314 -0.824
H 0.250 1.266 1.516
O -2.348 -0.374 -1.046
H 0.198 -0.133 -1.972
H -0.374 -1.353 0.086
H -4.279 0.057 -0.420
C -3.664 0.119 -1.314
O -2.177 1.212 0.532
Cl 1.710 -2.094 1.868
C 0.602 0.205 -1.018
H 2.666 1.203 0.558
H -3.621 1.155 -1.643
H 0.609 1.300 -1.033
C 0.251 0.174 1.473
SMILES: COC(=O)[C@H]1CCC[C@H](Cl)C1